**Vibrations, calculated (isolated molecules, harmonic)**

Cc1ccc(COC(=N)CS)cc1, C10H13NOS

Vibrational wavenumbers, cm⁻¹: 19, 31, 46, 52, 73, 134, 168, 234, 246, 288, 311, 336, 376, 412, 440, 480, 529, 615, 647, 680, 713, 749, 760, 804, 822, 845, 858, 858, 871, 961, 991, 1006, 1022, 1039, 1046, 1057, 1065, 1130, 1136, 1201, 1203, 1232, 1245, 1272, 1292, 1322, 1342, 1364, 1407, 1418, 1446, 1468, 1497, 1502, 1507, 1557, 1626, 1667, 1716, 2703, 3033, 3040, 3096, 3106, 3107, 3129, 3161, 3169, 3173, 3182, 3194, 3511
Zero-point energy: 132.6 kcal/mol
Entropy at 298.15 K (vibrations below 60 cm^-1 counted as 60): 489.2 J/(mol K)
Rotational constants (GHz): 1.226, 0.395, 0.335

N#CCC(=N)OCC1CCC1, C8H12N2O

Vibrational wavenumbers, cm⁻¹: 28, 39, 62, 101, 118, 161, 206, 271, 303, 351, 424, 441, 465, 580, 636, 725, 777, 796, 851, 904, 910, 922, 940, 946, 972, 978, 990, 1038, 1087, 1126, 1143, 1192, 1209, 1225, 1240, 1261, 1261, 1277, 1282, 1304, 1330, 1355, 1398, 1445, 1464, 1484, 1491, 1511, 1521, 1718, 2305, 3049, 3055, 3058, 3067, 3070, 3075, 3102, 3118, 3126, 3134, 3138, 3536
Zero-point energy: 121.6 kcal/mol
Entropy at 298.15 K (vibrations below 60 cm^-1 counted as 60): 444.8 J/(mol K)
Rotational constants (GHz): 1.936, 0.575, 0.468

N#CCC(=N)OCF, C4H5FN2O

Vibrational wavenumbers, cm⁻¹: 55, 80, 114, 145, 304, 349, 378, 451, 526, 595, 687, 875, 898, 960, 969, 1045, 1082, 1130, 1198, 1232, 1291, 1322, 1398, 1460, 1468, 1520, 1744, 2309, 3075, 3108, 3121, 3184, 3525
Zero-point energy: 59.5 kcal/mol
Entropy at 298.15 K (vibrations below 60 cm^-1 counted as 60): 374.7 J/(mol K)
Rotational constants (GHz): 6.601, 0.974, 0.913

N#CCC(=N)OCc1ccc(C(F)(F)F)cc1, C11H9F3N2O

Vibrational wavenumbers, cm⁻¹: 7, 19, 30, 56, 74, 93, 127, 169, 189, 250, 261, 329, 347, 351, 388, 407, 421, 446, 486, 536, 556, 585, 600, 645, 648, 684, 748, 778, 832, 856, 863, 875, 895, 946, 967, 979, 993, 1018, 1022, 1040, 1090, 1117, 1131, 1178, 1205, 1208, 1231, 1244, 1289, 1299, 1339, 1357, 1359, 1386, 1431, 1451, 1461, 1498, 1561, 1633, 1671, 1724, 2308, 3074, 3088, 3120, 3149, 3182, 3204, 3209, 3218, 3517
Zero-point energy: 117.9 kcal/mol
Entropy at 298.15 K (vibrations below 60 cm^-1 counted as 60): 527.5 J/(mol K)
Rotational constants (GHz): 0.990, 0.187, 0.176

N#CCC(=N)OCc1ccc(F)cc1, C10H9FN2O

Vibrational wavenumbers, cm⁻¹: 22, 36, 61, 81, 122, 139, 226, 247, 324, 349, 360, 420, 423, 438, 477, 495, 544, 591, 645, 682, 724, 782, 831, 848, 863, 873, 893, 941, 964, 967, 982, 1013, 1018, 1036, 1114, 1120, 1178, 1231, 1243, 1267, 1288, 1299, 1322, 1350, 1384, 1432, 1452, 1461, 1498, 1555, 1645, 1660, 1722, 2307, 3075, 3090, 3121, 3151, 3181, 3205, 3217, 3220, 3515
Zero-point energy: 109.7 kcal/mol
Entropy at 298.15 K (vibrations below 60 cm^-1 counted as 60): 470.3 J/(mol K)
Rotational constants (GHz): 1.466, 0.307, 0.287